## Bond dissociation enthalpies, calculated (gas phase, 298.15 K, ±2 kJ/mol)

### NCCOc1cccc(C(F)(F)F)c1

{"bond": "C-O", "radicals_formed": "[CH2]CN + [O]c1cccc(C(F)(F)F)c1", "bond_dissociation_enthalpy_kj_per_mol": 294.7}
{"bond": "C-C", "radicals_formed": "[CH2]N + [CH2]Oc1cccc(C(F)(F)F)c1", "bond_dissociation_enthalpy_kj_per_mol": 344.3}
{"bond": "C-N", "radicals_formed": "[NH2] + [CH2]COc1cccc(C(F)(F)F)c1", "bond_dissociation_enthalpy_kj_per_mol": 365.3}
{"bond": "C-H", "radicals_formed": "N[CH]COc1cccc(C(F)(F)F)c1 + [H]", "bond_dissociation_enthalpy_kj_per_mol": 385.3}
{"bond": "C-H", "radicals_formed": "NC[CH]Oc1cccc(C(F)(F)F)c1 + [H]", "bond_dissociation_enthalpy_kj_per_mol": 407.3}
{"bond": "N-H", "radicals_formed": "[NH]CCOc1cccc(C(F)(F)F)c1 + [H]", "bond_dissociation_enthalpy_kj_per_mol": 422.2}
{"bond": "C-O", "radicals_formed": "NCC[O] + FC(F)(F)c1c[c]ccc1", "bond_dissociation_enthalpy_kj_per_mol": 430.6}
{"bond": "C-C", "radicals_formed": "NCCOc1c[c]ccc1 + F[C](F)F", "bond_dissociation_enthalpy_kj_per_mol": 462.6}
{"bond": "C-H", "radicals_formed": "NCCOc1c[c]cc(C(F)(F)F)c1 + [H]", "bond_dissociation_enthalpy_kj_per_mol": 473.8}
{"bond": "C-H", "radicals_formed": "NCCOc1[c]ccc(C(F)(F)F)c1 + [H]", "bond_dissociation_enthalpy_kj_per_mol": 474.0}
{"bond": "C-H", "radicals_formed": "NCCOc1[c]c(C(F)(F)F)ccc1 + [H]", "bond_dissociation_enthalpy_kj_per_mol": 477.6}
{"bond": "C-H", "radicals_formed": "NCCOc1cc[c]c(C(F)(F)F)c1 + [H]", "bond_dissociation_enthalpy_kj_per_mol": 481.9}
{"bond": "C-F", "radicals_formed": "NCCOc1cccc([C](F)F)c1 + [F]", "bond_dissociation_enthalpy_kj_per_mol": 499.2}

### NCCOc1cccc(C(N)=O)c1

{"bond": "C-O", "radicals_formed": "[CH2]CN + NC(=O)c1cccc([O])c1", "bond_dissociation_enthalpy_kj_per_mol": 290.9}
{"bond": "C-C", "radicals_formed": "[CH2]N + [CH2]Oc1cccc(C(N)=O)c1", "bond_dissociation_enthalpy_kj_per_mol": 343.9}
{"bond": "C-N", "radicals_formed": "[NH2] + [CH2]COc1cccc(C(N)=O)c1", "bond_dissociation_enthalpy_kj_per_mol": 364.8}
{"bond": "C-H", "radicals_formed": "N[CH]COc1cccc(C(N)=O)c1 + [H]", "bond_dissociation_enthalpy_kj_per_mol": 385.5}
{"bond": "C-H", "radicals_formed": "NC[CH]Oc1cccc(C(N)=O)c1 + [H]", "bond_dissociation_enthalpy_kj_per_mol": 408.1}
{"bond": "C-N", "radicals_formed": "NCCOc1cccc([C]=O)c1 + [NH2]", "bond_dissociation_enthalpy_kj_per_mol": 410.7}
{"bond": "C-C", "radicals_formed": "NCCOc1c[c]ccc1 + N[C]=O", "bond_dissociation_enthalpy_kj_per_mol": 422.1}
{"bond": "N-H", "radicals_formed": "[NH]CCOc1cccc(C(N)=O)c1 + [H]", "bond_dissociation_enthalpy_kj_per_mol": 422.7}
{"bond": "C-O", "radicals_formed": "NCC[O] + NC(=O)c1c[c]ccc1", "bond_dissociation_enthalpy_kj_per_mol": 430.6}
{"bond": "N-H", "radicals_formed": "[NH]C(=O)c1cccc(OCCN)c1 + [H]", "bond_dissociation_enthalpy_kj_per_mol": 462.4}
{"bond": "C-H", "radicals_formed": "NCCOc1[c]c(C(N)=O)ccc1 + [H]", "bond_dissociation_enthalpy_kj_per_mol": 468.0}
{"bond": "C-H", "radicals_formed": "NCCOc1cc[c]c(C(N)=O)c1 + [H]", "bond_dissociation_enthalpy_kj_per_mol": 468.1}
{"bond": "C-H", "radicals_formed": "NCCOc1c[c]cc(C(N)=O)c1 + [H]", "bond_dissociation_enthalpy_kj_per_mol": 471.9}
{"bond": "C-H", "radicals_formed": "NCCOc1[c]ccc(C(N)=O)c1 + [H]", "bond_dissociation_enthalpy_kj_per_mol": 475.1}

### NCCOc1cccc(C2CC2)c1

{"bond": "C-O", "radicals_formed": "[CH2]CN + [O]c1cccc(C2CC2)c1", "bond_dissociation_enthalpy_kj_per_mol": 284.8}
{"bond": "C-C", "radicals_formed": "[CH2]N + [CH2]Oc1cccc(C2CC2)c1", "bond_dissociation_enthalpy_kj_per_mol": 341.1}
{"bond": "C-N", "radicals_formed": "[NH2] + [CH2]COc1cccc(C2CC2)c1", "bond_dissociation_enthalpy_kj_per_mol": 364.9}
{"bond": "C-H", "radicals_formed": "N[CH]COc1cccc(C2CC2)c1 + [H]", "bond_dissociation_enthalpy_kj_per_mol": 385.4}
{"bond": "C-H", "radicals_formed": "NC[CH]Oc1cccc(C2CC2)c1 + [H]", "bond_dissociation_enthalpy_kj_per_mol": 407.9}
{"bond": "C-H", "radicals_formed": "NCCOc1cccc([C]2CC2)c1 + [H]", "bond_dissociation_enthalpy_kj_per_mol": 408.1}
{"bond": "N-H", "radicals_formed": "[NH]CCOc1cccc(C2CC2)c1 + [H]", "bond_dissociation_enthalpy_kj_per_mol": 422.0}
{"bond": "C-O", "radicals_formed": "NCC[O] + [c]1cccc(C2CC2)c1", "bond_dissociation_enthalpy_kj_per_mol": 426.4}
{"bond": "C-H", "radicals_formed": "NCCOc1cccc(C2[CH]C2)c1 + [H]", "bond_dissociation_enthalpy_kj_per_mol": 452.5}
{"bond": "C-H", "radicals_formed": "NCCOc1c[c]cc(C2CC2)c1 + [H]", "bond_dissociation_enthalpy_kj_per_mol": 469.7}
{"bond": "C-C", "radicals_formed": "NCCOc1c[c]ccc1 + [CH]1CC1", "bond_dissociation_enthalpy_kj_per_mol": 470.1}
{"bond": "C-H", "radicals_formed": "NCCOc1cc[c]c(C2CC2)c1 + [H]", "bond_dissociation_enthalpy_kj_per_mol": 473.0}
{"bond": "C-H", "radicals_formed": "NCCOc1[c]ccc(C2CC2)c1 + [H]", "bond_dissociation_enthalpy_kj_per_mol": 473.2}
{"bond": "C-H", "radicals_formed": "NCCOc1[c]c(C2CC2)ccc1 + [H]", "bond_dissociation_enthalpy_kj_per_mol": 476.2}